**Enthalpies of isomers (calculated, gas phase, 298.15 K)**

C7H13F2N (±1.9 kJ/mol)

| isomer | enthalpy above the lowest of these (kJ/mol) |
| --- | --- |
| NCC1(C(F)F)CCCC1 | 0.0 |
| C[C@H]1CCCN[C@@H]1C(F)F | 3.0 |
| NC[C@H]1CC[C@@H](C(F)F)C1 | 4.8 |
| CC(C)(C)C(=N)CC(F)F | 15.6 |
| C[C@H]1CNC[C@]1(C)C(F)F | 21.2 |
| FC(F)N1CCCCCC1 | 22.1 |
| FC(F)[C@H]1CCCCCN1 | 27.0 |
| C=C(C)[C@H](CN)CC(F)F | 56.3 |
| C=C(C)C[C@H](CN)C(F)F | 57.7 |
| CCCN(C)/C=C/C(F)F | 84.0 |
| CC(C)(C)[C@H]1C[N@]1C(F)F | 84.7 |
| CN(C)[C@H]1CC[C@@H]1C(F)F | 117.9 |

C3H10O2Si (±1.2 kJ/mol)

| isomer | enthalpy above the lowest of these (kJ/mol) |
| --- | --- |
| COC[SiH2]CO | 0.0 |
| COCOC[SiH3] | 21.5 |

C10H18O (±2 kJ/mol)

| isomer | enthalpy above the lowest of these (kJ/mol) |
| --- | --- |
| C1CCO[C@H]2CCC[C@H]2CC1 | 0.0 |
| C=C[C@]1(C(C)C)CCCCO1 | 29.7 |
| CC(C)(C)CC(=O)CC1CC1 | 32.7 |
| OC[C@H]1CCC[C@@H](C2CC2)C1 | 32.8 |
| C=C(C)[C@H](O)/C=C/C(C)(C)C | 55.7 |
| C=CCO[C@H](C=C)C(C)(C)C | 108.9 |

C16H17N3S (±1.3 kJ/mol)

| isomer | enthalpy above the lowest of these (kJ/mol) |
| --- | --- |
| C(#C[C@@H]1CC[C@@H](/C=C/c2ccsc2)CC1)c1cnn[nH]1 | 0.0 |
| C(#C[C@@H]1CC[C@H](/C=C/c2ccsc2)CC1)c1cnn[nH]1 | 0.0 |
| C(#C[C@@H]1CC[C@@H](/C=C\c2ccsc2)CC1)c1cnn[nH]1 | 8.1 |
| C(#C[C@@H]1CC[C@H](/C=C\c2ccsc2)CC1)c1cnn[nH]1 | 8.5 |

C2H3BrClNO2 (±1.4 kJ/mol)

| isomer | enthalpy above the lowest of these (kJ/mol) |
| --- | --- |
| O=C(O)N(Br)CCl | 0.0 |
| O=C(O)[C@H](Br)NCl | 39.6 |
| O=[N+]([O-])C[C@H](Cl)Br | 241.2 |

C16H26BN3O3S (±4 kJ/mol)

| isomer | enthalpy above the lowest of these (kJ/mol) |
| --- | --- |
| CSCc1ccnnc1NC(=O)C1([C@H](C)CB(O)O)CCCCC1 | 0.0 |
| CN(/C(=N/[C@H]1CCCOC1)c1ccnc(S)c1B(O)O)C(C)(C)C | 66.2 |